**Computed geometry (gas phase, Å, at the energy minimum)**

**CC(C)[C@]12CC[C@H](C(C)(C)C)[C@@H]1CS[C@H](/C=C\O)OC2, C17H30O2S**

50
CC(C)[C@]12CC[C@H](C(C)(C)C)[C@@H]1CS[C@H](/C=C\O)OC2
C 1.732 -1.287 2.648
C 0.700 -1.166 1.525
C -0.662 -1.560 2.096
C 0.740 0.223 0.829
C 0.133 1.325 1.717
C -1.335 1.425 1.323
C -1.319 1.269 -0.200
C -2.701 1.051 -0.857
C -3.340 -0.304 -0.547
C -3.647 2.135 -0.325
C -2.600 1.257 -2.371
C -0.088 0.327 -0.504
C -0.297 -1.008 -1.209
S 1.252 -1.782 -1.819
C 2.598 -0.578 -1.520
C 3.772 -1.133 -2.264
C 4.840 -1.727 -1.721
O 5.096 -1.926 -0.411
O 2.933 -0.401 -0.158
C 2.194 0.596 0.535
H 1.613 -0.498 3.395
H 1.600 -2.240 3.160
H 2.754 -1.256 2.277
H 0.976 -1.905 0.772
H -0.624 -2.598 2.427
H -1.473 -1.474 1.375
H -0.918 -0.952 2.965
H 0.282 1.127 2.778
H 0.624 2.280 1.498
H -1.769 2.376 1.627
H -1.919 0.636 1.793
H -1.001 2.247 -0.582
H -3.384 -0.485 0.527
H -2.816 -1.134 -1.014
H -4.365 -0.313 -0.920
H -3.211 3.129 -0.442
H -3.878 1.985 0.729
H -4.586 2.111 -0.879
H -3.578 1.121 -2.836
H -2.262 2.271 -2.593
H -1.908 0.566 -2.850
H 0.516 0.912 -1.199
H -0.932 -0.888 -2.080
H -0.754 -1.752 -0.561
H 2.310 0.387 -1.943
H 3.723 -1.078 -3.341
H 5.630 -2.112 -2.350
H 4.387 -1.489 0.082
H 2.741 0.764 1.461
H 2.219 1.527 -0.042

Rotational constants (GHz): 0.546, 0.211, 0.181

**CC(C)[C@]12CC[C@H](C(C)(C)C)[C@@H]1CS[C@@H](/C=C\O)OC2, C17H30O2S**

50
CC(C)[C@]12CC[C@H](C(C)(C)C)[C@@H]1CS[C@@H](/C=C\O)OC2
C -0.768 3.550 1.135
C 0.015 2.370 0.558
C 1.352 2.278 1.294
C -0.814 1.056 0.549
C -0.949 0.462 1.964
C 0.189 -0.540 2.114
C 0.255 -1.225 0.747
C 1.497 -2.111 0.504
C 1.644 -3.051 1.707
C 2.808 -1.332 0.373
C 1.277 -2.996 -0.726
C -0.200 -0.123 -0.286
C 0.748 0.324 -1.391
S -0.060 1.327 -2.696
C -1.878 1.343 -2.383
C -2.621 0.048 -2.557
C -2.238 -1.087 -3.154
O -1.041 -1.391 -3.698
O -2.263 2.037 -1.221
C -2.221 1.337 0.016
H -1.618 3.818 0.512
H -0.116 4.421 1.198
H -1.128 3.341 2.145
H 0.224 2.624 -0.482
H 1.206 2.180 2.371
H 1.970 1.446 0.962
H 1.917 3.196 1.126
H -0.950 1.231 2.736
H -1.902 -0.071 2.044
H -0.006 -1.253 2.914
H 1.125 -0.036 2.349
H -0.578 -1.940 0.746
H 1.921 -2.508 2.611
H 2.423 -3.788 1.508
H 0.713 -3.587 1.902
H 3.645 -2.032 0.369
H 2.867 -0.752 -0.544
H 2.955 -0.657 1.217
H 1.095 -2.431 -1.637
H 2.149 -3.630 -0.895
H 0.416 -3.648 -0.570
H -1.030 -0.586 -0.817
H 1.561 0.948 -1.029
H 1.180 -0.534 -1.897
H -2.164 2.020 -3.192
H -3.649 0.081 -2.219
H -2.932 -1.912 -3.236
H -0.495 -0.584 -3.683
H -2.761 0.389 -0.066
H -2.771 1.975 0.706

Rotational constants (GHz): 0.385, 0.307, 0.219

**O/N=C\[C@H]1N[C@H](CSc2cccnc2)CCCCS1, C13H19N3OS2**

38
O/N=C\[C@H]1N[C@H](CSc2cccnc2)CCCCS1
O -1.730 -2.295 -1.957
N -2.578 -3.055 -1.130
C -2.468 -2.726 0.097
C -1.571 -1.687 0.713
N -0.189 -1.911 0.374
C 0.700 -0.801 0.694
C 2.095 -1.105 0.177
S 2.183 -1.297 -1.630
C 1.672 0.328 -2.116
C 0.339 0.618 -2.397
C 0.009 1.918 -2.758
C 1.018 2.870 -2.825
N 2.303 2.608 -2.563
C 2.610 1.357 -2.220
C 0.715 -0.509 2.199
C 0.549 0.973 2.533
C -0.620 1.685 1.839
C -1.956 0.934 1.816
S -2.321 -0.037 0.316
H -1.902 -2.671 -2.823
H -3.135 -3.275 0.747
H -1.695 -1.763 1.792
H -0.112 -2.109 -0.618
H 0.352 0.102 0.180
H 2.450 -2.053 0.582
H 2.784 -0.314 0.477
H -0.418 -0.151 -2.315
H -1.014 2.189 -2.976
H 0.791 3.891 -3.101
H 3.654 1.150 -2.017
H -0.076 -1.080 2.683
H 1.644 -0.877 2.640
H 1.466 1.512 2.280
H 0.432 1.067 3.615
H -0.774 2.636 2.352
H -0.355 1.942 0.812
H -2.775 1.651 1.846
H -2.077 0.285 2.686

Rotational constants (GHz): 0.400, 0.260, 0.234

**O/N=C\[C@H]1N[C@@H](CSc2cccnc2)CCCCS1, C13H19N3OS2**

38
O/N=C\[C@H]1N[C@@H](CSc2cccnc2)CCCCS1
O -1.960 1.027 0.574
N -2.660 0.924 -0.643
C -2.217 -0.001 -1.403
C -1.059 -0.951 -1.261
N 0.051 -0.394 -0.556
C 1.210 -1.245 -0.319
C 2.467 -0.542 -0.842
S 3.011 0.930 0.079
C 1.748 2.103 -0.318
C 1.569 2.591 -1.609
C 0.549 3.499 -1.841
C -0.247 3.899 -0.772
N -0.077 3.461 0.477
C 0.909 2.583 0.686
C 1.374 -1.663 1.143
C 0.296 -2.563 1.750
C -1.066 -1.890 1.979
C -2.186 -2.269 1.000
S -1.710 -2.592 -0.712
H -2.151 1.926 0.859
H -2.809 -0.115 -2.303
H -0.745 -1.202 -2.278
H -0.252 0.106 0.263
H 1.090 -2.150 -0.925
H 2.320 -0.262 -1.885
H 3.328 -1.210 -0.787
H 2.213 2.256 -2.411
H 0.369 3.896 -2.829
H -1.057 4.600 -0.925
H 1.032 2.224 1.701
H 1.461 -0.756 1.748
H 2.338 -2.172 1.230
H 0.680 -2.898 2.715
H 0.173 -3.459 1.139
H -0.950 -0.807 1.986
H -1.433 -2.151 2.974
H -2.976 -1.518 1.016
H -2.633 -3.218 1.300

Rotational constants (GHz): 0.469, 0.277, 0.217

**C=C(C)[C@H](N)C(=O)NCC#CC, C9H14N2O**

26
C=C(C)[C@H](N)C(=O)NCC#CC
C 2.482 0.832 -1.641
C 2.129 1.508 -0.545
C 2.199 3.001 -0.454
C 1.614 0.804 0.694
N 1.943 -0.617 0.684
C 0.097 1.009 0.760
O -0.392 2.063 1.135
N -0.632 -0.047 0.354
C -2.078 0.033 0.284
C -2.660 -1.303 0.172
C -3.124 -2.410 0.068
C -3.699 -3.747 -0.052
H 2.847 1.357 -2.512
H 2.404 -0.244 -1.698
H 2.885 3.303 0.339
H 1.223 3.413 -0.200
H 2.541 3.430 -1.393
H 2.008 1.337 1.565
H 2.919 -0.738 0.448
H 1.804 -1.010 1.606
H -0.140 -0.860 0.023
H -2.435 0.537 1.181
H -2.386 0.646 -0.566
H -4.220 -3.860 -1.001
H -2.920 -4.505 0.001
H -4.408 -3.933 0.752

Rotational constants (GHz): 1.825, 0.393, 0.361

**C[Si](C)(C)[C@H](N)c1ccccc1, C10H17NSi**

29
C[Si](C)(C)[C@H](N)c1ccccc1
C 0.400 0.514 -2.225
Si -0.498 1.280 -0.784
C -2.277 0.717 -0.739
C -0.428 3.148 -0.904
C 0.352 0.776 0.842
N 1.704 1.354 0.859
C 0.407 -0.724 0.950
C -0.654 -1.422 1.530
C -0.649 -2.811 1.590
C 0.428 -3.527 1.078
C 1.494 -2.842 0.508
C 1.485 -1.452 0.441
H 1.454 0.793 -2.211
H -0.030 0.851 -3.169
H 0.339 -0.575 -2.194
H -2.814 1.156 0.104
H -2.344 -0.368 -0.652
H -2.795 1.014 -1.652
H -0.964 3.498 -1.788
H 0.600 3.505 -0.985
H -0.885 3.620 -0.033
H -0.276 1.139 1.668
H 1.655 2.363 0.822
H 2.177 1.112 1.722
H -1.491 -0.871 1.941
H -1.480 -3.332 2.045
H 0.437 -4.607 1.129
H 2.338 -3.390 0.112
H 2.313 -0.920 -0.005

Rotational constants (GHz): 1.429, 0.532, 0.492